# Computed deprotonation enthalpies (gas phase, 298.15 K, from a machine-learned potential, ±0.5 kcal/mol)

## CC(C)(C)c1cc(S)on1

ion formed: atom, deprotonation enthalpy (kcal/mol)
CC(C)(C)c1cc([S-])on1: S, 326.7

## N=C(CCl)OCC(=O)O

N=C(CCl)OCC(=O)[O-]: O, 335.4
N=C(CCl)O[CH-]C(=O)O: C, 358.4

## NC(=O)CC(=O)F

NC(=O)[CH-]C(=O)F: C, 333.5
[NH-]C(=O)CC(=O)F: N, 350.1